**Conformers, calculated (isolated molecules, atoms numbered as in the SMILES, hydrogens last, machine-learned potential, ±0.4 kJ/mol)**

**NS(=O)(=O)[C@H]1CCCN1Cc1cccc(B(O)O)c1**

conformer	shape	ΔE (kJ/mol)
1	H20-N1-S2-O3 -105°; N1-S2-C5-C6 -57°; C8-N9-C10-C11 70°; N9-C10-C11-C12 -116°; C14-C15-B16-O17 176°	0.0
2	H20-N1-S2-O3 59°; N1-S2-C5-C6 -61°; C8-N9-C10-C11 71°; N9-C10-C11-C12 73°; C14-C15-B16-O17 -179°	0.1
3	H20-N1-S2-O3 179°; N1-S2-C5-C6 -176°; C8-N9-C10-C11 169°; N9-C10-C11-C12 -72°; C14-C15-B16-O17 179°	3.1
4	H20-N1-S2-O3 58°; N1-S2-C5-C6 -60°; C8-N9-C10-C11 74°; N9-C10-C11-C12 69°; C14-C15-B16-O17 -152°	3.5
5	H20-N1-S2-O3 174°; N1-S2-C5-C6 -164°; C8-N9-C10-C11 70°; N9-C10-C11-C12 -153°; C14-C15-B16-O17 -178°	5.1

**NS(=O)(=O)[C@H]1CCCN1Cc1nc2ccccc2[nH]1**

conformer	shape	ΔE (kJ/mol)
1	H20-N1-S2-O3 125°; N1-S2-C5-C6 65°; C8-N9-C10-C11 176°; N9-C10-C11-N12 151°; hydrogen bond N19-H···O3 2.08 Å	0.0
2	H20-N1-S2-O3 167°; N1-S2-C5-C6 -65°; C8-N9-C10-C11 83°; N9-C10-C11-N12 16°; hydrogen bond N1-H···N12 2.07 Å	0.9
3	H20-N1-S2-O3 -127°; N1-S2-C5-C6 61°; C8-N9-C10-C11 -77°; N9-C10-C11-N12 80°; hydrogen bond N19-H···O4 2.16 Å	1.2
4	H20-N1-S2-O3 11°; N1-S2-C5-C6 -62°; C8-N9-C10-C11 179°; N9-C10-C11-N12 154°; hydrogen bond N19-H···O4 1.99 Å	2.6
5	H20-N1-S2-O3 118°; N1-S2-C5-C6 -170°; C8-N9-C10-C11 -66°; N9-C10-C11-N12 -16°	4.3